## Binding of pairs of molecules, calculated (gas phase, best geometry found, against the relaxed molecules far apart, ±0.1 kcal/mol)

pair,energy gained on contact (kcal/mol)
CC(=O)SCO with S (hydrogen sulfide),3.7
C=CC1CC1 with C#C (acetylene),2.4
O=C1CC1 with CN(C)C (trimethylamine),5.8
C=CC(C)=O with CC#N (acetonitrile),5.6

15
CC(=O)SCO and S, energy gained on contact 3.7 kcal/mol
C -0.619 2.303 -1.519
C 0.182 1.133 -1.017
O 0.902 0.472 -1.735
S -0.013 0.789 0.703
C 1.201 -0.567 0.800
O 0.839 -1.692 0.059
H -1.178 1.994 -2.399
H 0.076 3.087 -1.815
H -1.296 2.688 -0.761
H 1.243 -0.846 1.849
H 2.157 -0.157 0.476
H 0.915 -1.430 -0.867
S -1.809 -2.112 2.261
H -1.635 -3.353 2.726
H -0.966 -2.308 1.238

17
C=CC1CC1 and C#C, energy gained on contact 2.4 kcal/mol
C -1.628 0.272 -1.278
C -1.294 0.846 -0.121
C -0.387 0.272 0.898
C -0.938 -0.678 1.936
C 0.006 -1.175 0.879
H -1.227 -0.688 -1.574
H -2.316 0.753 -1.958
H -1.716 1.815 0.121
H 0.364 0.958 1.268
H -1.978 -0.951 1.838
H -0.575 -0.588 2.948
H 1.016 -1.417 1.170
H -0.404 -1.803 0.104
C 2.170 0.622 -1.512
C 3.369 0.568 -1.603
H 1.110 0.670 -1.430
H 4.427 0.524 -1.687

21
O=C1CC1 and CN(C)C, energy gained on contact 5.8 kcal/mol
O 0.473 -1.006 -2.335
C 0.688 -1.534 -1.281
C 0.204 -2.425 -0.225
C 1.652 -1.817 -0.215
H -0.492 -2.026 0.497
H 0.112 -3.480 -0.445
H 1.843 -1.043 0.513
H 2.472 -2.488 -0.430
C -1.635 0.709 -0.351
N -0.320 0.759 0.261
C -0.429 1.095 1.668
C 0.517 1.726 -0.427
H -2.152 1.680 -0.298
H -2.250 -0.032 0.160
H -1.540 0.420 -1.396
H -1.036 0.349 2.180
H 0.561 1.107 2.123
H -0.892 2.082 1.826
H 0.097 2.743 -0.379
H 1.507 1.744 0.028
H 0.621 1.438 -1.472